Effects of one substituent (computed, gas phase, 298.15 K, from a machine-learned potential, ±0.02 eV)

**Bond dissociation enthalpy**

substituent	molecule	product	bond dissociation enthalpy (eV)
methoxymethyl	COCNC(COC)C(=O)O	COCNC([C]=O)COC + [OH]	4.724
2-furyl	COCNC(C(=O)O)c1ccco1	COCNC([C]=O)c1ccco1 + [OH]	4.753
cyanomethyl	COCNC(CC#N)C(=O)O	COCNC([C]=O)CC#N + [OH]	4.745
H	COCNCC(=O)O	COCNC[C]=O + [OH]	4.710
aminomethyl	COCNC(CN)C(=O)O	COCNC([C]=O)CN + [OH]	4.720

**Exchange of bromine for chlorine with Cl**

substituent	molecule	product	reaction enthalpy (eV)
acetamido	CC(=O)NCBr	CC(=O)NCCl + Br	0.142
methoxycarbonyl	COC(=O)CBr	COC(=O)CCl + Br	0.107
ethynyl	C#CCBr	C#CCCl + Br	0.121
methoxymethyl	COCCBr	COCCCl + Br	0.098
4-pyridyl	BrCc1ccncc1	ClCc1ccncc1 + Br	0.121